A distorted molecule: calculated positions (nm), displacements from the relaxed shape (nm), forces (kJ/mol/nm, ±9) and work on the way back, half of force times distance (kJ/mol); atoms in the order of the SMILES, hydrogens last

**C=C([SiH3])CO/C=C/C(=O)O**

20
positions, displacements, forces, work
C 0.0480 0.1632 0.1841 -0.0077 0.0089 0.0068 3109 -6571 -2634 50.2
C 0.1131 0.0559 0.1205 0.0065 0.0076 0.0071 -704 1143 -521 -0.2
Si 0.1198 -0.1111 0.1917 -0.0018 0.0065 -0.0064 -802 -509 1796 6.7
C 0.1743 0.0553 -0.0297 0.0159 -0.0076 -0.0026 -10152 5629 2726 105.6
O 0.1246 -0.0425 -0.1010 -0.0078 0.0107 0.0058 5196 -4736 -785 47.9
C 0.0113 -0.0653 -0.1479 0.0047 0.0066 0.0002 -2617 -2287 -2306 13.9
C -0.0950 0.0028 -0.1299 0.0054 -0.0029 -0.0051 -5748 2618 107 19.6
C -0.2359 -0.0371 -0.1894 -0.0077 -0.0015 -0.0061 5348 10863 7711 52.3
O -0.2489 -0.1308 -0.2419 -0.0007 0.0023 0.0098 -2709 -12062 -7402 49.2
O -0.3316 0.0504 -0.1517 -0.0047 -0.0009 -0.0003 -2655 -1230 -1121 -7.0
H 0.0620 0.2467 0.1371 0.0165 -0.0040 0.0086 -39 5066 -2118 19.6
H 0.0205 0.1495 0.2795 -0.0026 0.0013 -0.0008 -1272 -80 3049 -0.4
H 0.2554 -0.1595 0.1976 -0.0062 0.0047 0.0057 679 -187 -112 2.9
H 0.0363 -0.2161 0.1330 0.0010 0.0020 -0.0006 -116 -9 -408 -0.1
H 0.0690 -0.0975 0.3325 -0.0117 0.0022 -0.0061 183 -67 -274 0.3
H 0.2689 0.0639 -0.0280 0.0019 -0.0062 -0.0018 6518 210 -359 -5.9
H 0.1132 0.1465 -0.0728 -0.0045 -0.0049 0.0036 1961 -450 567 2.3
H -0.0094 -0.1522 -0.2125 -0.0060 0.0095 -0.0052 1217 58 301 4.2
H -0.1088 0.0855 -0.0668 -0.0104 -0.0095 -0.0022 489 1040 782 8.3
H -0.4177 0.0025 -0.1866 -0.0112 -0.0144 0.0071 2112 1562 999 19.5

Sum of the work: 388.9 kJ/mol. Energy above the relaxed shape: 382.0 kJ/mol